**Enthalpies of homolysis, computed (isolated molecules, 298.15 K, ±2 kJ/mol)**

**CCC1CC(C=O)CCC1=O**

bond: radicals formed | enthalpy of homolysis (kJ/mol)
C-C: ethyl radical ([CH2]C) + O=CC1C[CH]C(=O)CC1 | 338
C-C: CCC1C[CH]CCC1=O + formyl radical ([CH]=O) | 345
C-H: CCC1C[C](C=O)CCC1=O + hydrogen atom ([H]) | 366
C-H: CC[C]1CC(C=O)CCC1=O + hydrogen atom ([H]) | 367
C-H: CCC1CC([C]=O)CCC1=O + hydrogen atom ([H]) | 374
C-C: methyl radical ([CH3]) + [CH2]C1CC(C=O)CCC1=O | 376
C-H: CCC1CC(C=O)C[CH]C1=O + hydrogen atom ([H]) | 387
C-H: CCC1[CH]C(C=O)CCC1=O + hydrogen atom ([H]) | 414
C-H: CCC1CC(C=O)[CH]CC1=O + hydrogen atom ([H]) | 414
C-H: C[CH]C1CC(C=O)CCC1=O + hydrogen atom ([H]) | 415
C-H: [CH2]CC1CC(C=O)CCC1=O + hydrogen atom ([H]) | 425

**CCC1CC(CO)CCC1=O**

C-C: ethyl radical ([CH2]C) + O=C1[CH]CC(CO)CC1 | 336
C-C: CCC1C[CH]CCC1=O + [CH2]O | 360
C-H: CC[C]1CC(CO)CCC1=O + hydrogen atom ([H]) | 368
C-C: methyl radical ([CH3]) + [CH2]C1CC(CO)CCC1=O | 378
C-H: CCC1CC(CO)C[CH]C1=O + hydrogen atom ([H]) | 386
C-O: [CH2]C1CCC(=O)C(CC)C1 + hydroxyl radical ([OH]) | 395
C-H: CCC1CC([CH]O)CCC1=O + hydrogen atom ([H]) | 399
C-H: CCC1C[C](CO)CCC1=O + hydrogen atom ([H]) | 412
C-H: CCC1CC(CO)[CH]CC1=O + hydrogen atom ([H]) | 414
C-H: CCC1[CH]C(CO)CCC1=O + hydrogen atom ([H]) | 414
C-H: C[CH]C1CC(CO)CCC1=O + hydrogen atom ([H]) | 415
C-H: [CH2]CC1CC(CO)CCC1=O + hydrogen atom ([H]) | 425
O-H: CCC1CC(C[O])CCC1=O + hydrogen atom ([H]) | 439